Enthalpies of isomers of C12H23F2N3O3S (calculated, gas phase, 298.15 K, machine-learned potential, ±1.3 kJ/mol)

isomer	enthalpy above the lowest of these (kJ/mol)
CO[C@H]1NCC[C@@H]([C@H](N(C)C(F)(F)C(C)(C)C)[N+](=O)[O-])S1	16.0
CO[C@H]1NCC[C@@H]([C@@H](N(C)C(F)(F)C(C)(C)C)[N+](=O)[O-])S1	9.3
CO[C@H]1NCC[C@H]([C@H](N(C)C(F)(F)C(C)(C)C)[N+](=O)[O-])S1	0.0